# Reaction thermochemistry (calculated, isolated molecules, 298.15 K, ±0.03 eV)

| reaction | type | ΔH (eV) |
| --- | --- | --- |
| C=CC(C=O)c1ccc(Cl)cc1 + CN (methylamine) ⇌ C=CC(C=NC)c1ccc(Cl)cc1 + O (water) | imine formation with methylamine | -0.235 |
| C=CC(C=O)c1ccc(Cl)cc1 + ClCl (chlorine) ⇌ C=CC(C=O)c1ccc(Cl)cc1Cl + Cl (hydrogen chloride) | chlorination of the aromatic ring | -1.233 |